Conformers of CN(C)C(=N)CC1CC1 (computed, isolated molecules, atoms numbered as in the SMILES, hydrogens last, ±0.1 kcal/mol)

| conformer | shape | ΔE (kcal/mol) |
| --- | --- | --- |
| 1 | C1-N2-C4-N5 8°; N2-C4-C6-C7 -168°; C4-C6-C7-C8 -153° | 0.00 |
| 2 | C1-N2-C4-N5 5°; N2-C4-C6-C7 -64°; C4-C6-C7-C8 -83° | 0.90 |
| 3 | C1-N2-C4-N5 159°; N2-C4-C6-C7 -77°; C4-C6-C7-C8 -41° | 1.07 |
| 4 | C1-N2-C4-N5 -6°; N2-C4-C6-C7 -89°; C4-C6-C7-C8 -80° | 1.17 |